## Computed proton affinities (isolated molecules, 298.15 K, ±0.02 eV)

### CC(C)(C)C1CCC(=O)C(N)C1

| ion formed | atom | proton affinity (eV) |
| --- | --- | --- |
| CC(C)(C)C1CCC(=O)C([NH3+])C1 | N | 9.711 |

### COC(=O)COC[N+](=O)[O-]

| ion formed | atom | proton affinity (eV) |
| --- | --- | --- |
| COC(=[OH+])COC[N+](=O)[O-] | O | 8.740 |
| C[OH+]C(=O)COC[N+](=O)[O-] | O | 8.121 |

### CC(CF)CS(C)(=O)=O

| ion formed | atom | proton affinity (eV) |
| --- | --- | --- |
| CC(CF)CS(C)(=O)=[OH+] | O | 8.622 |

### c1nc2c([nH]1)CC2

| ion formed | atom | proton affinity (eV) |
| --- | --- | --- |
| c1[nH]c2c([nH+]1)CC2 | N | 9.990 |

### c1cc2ocnc2nn1

| ion formed | atom | proton affinity (eV) |
| --- | --- | --- |
| c1cc2ocnc2n[nH+]1 | N | 9.457 |
| c1cc2ocnc2[nH+]n1 | N | 9.374 |
| c1cc2oc[nH+]c2nn1 | N | 8.728 |

### CSc1c(C(C)(C)C)cccc1C(F)(F)F

| ion formed | atom | proton affinity (eV) |
| --- | --- | --- |
| C[SH+]c1c(C(C)(C)C)cccc1C(F)(F)F | S | 8.805 |

### CC(=O)OC(O)(O)CC1CC1

| ion formed | atom | proton affinity (eV) |
| --- | --- | --- |
| CC(=[OH+])OC(O)(O)CC1CC1 | O | 8.873 |

### CC(C)(C)C1CC(C=O)C(=O)O1

| ion formed | atom | proton affinity (eV) |
| --- | --- | --- |
| CC(C)(C)C1CC(C=O)C(=[OH+])O1 | O | 8.852 |
| CC(C)(C)C1CC(C=O)C(=O)[OH+]1 | O | 7.908 |